Computed deprotonation enthalpies (isolated molecules, 298.15 K, ±1.9 kJ/mol):

**O=CC1CNC(=O)C1**

ion formed	atom	deprotonation enthalpy (kJ/mol)
O=CC1C[N-]C(=O)C1	N	1474.1
O=C[C-]1CNC(=O)C1	C	1480.4
O=CC1[CH-]C(=O)NC1	C	1518.0

**N#Cc1nc(S)cs1**

ion formed	atom	deprotonation enthalpy (kJ/mol)
N#Cc1nc([S-])cs1	S	1368.8

**CC=C=CC(N)=O**

ion formed	atom	deprotonation enthalpy (kJ/mol)
CC=C=CC([NH-])=O	N	1508.7

**C=CC(O)C=CC=O**

ion formed	atom	deprotonation enthalpy (kJ/mol)
C=CC([O-])C=CC=O	O	1494.7

**c1cc(C2CC2)[nH]n1**

ion formed	atom	deprotonation enthalpy (kJ/mol)
c1cc(C2CC2)[n-]n1	N	1478.6

**CSCOC(=O)C(O)S**

ion formed	atom	deprotonation enthalpy (kJ/mol)
CSCOC(=O)C(O)[S-]	S	1395.9
CSCOC(=O)[C-](O)S	C	1490.6